Reaction energies, calculated (gas phase, 298.15 K, from a machine-learned potential, ±3 kJ/mol):

reaction: heat of reaction (kJ/mol); Gibbs energy of reaction (kJ/mol)
C=CC(SC#N)C(F)(F)F + 1,3-butadiene, C=CC=C → N#CSC(C1CC=CCC1)C(F)(F)F: -167.5; -103.5
C=CC(SC#N)C(F)(F)F + methane, C → C=CC(C)SC#N + fluoroform, FC(F)F: 7.4; 1.1
C=CC(SC#N)C(F)(F)F + hydrogen peroxide, OO → C=CC(S(=O)C#N)C(F)(F)F + water, O: -164.6; -159.8
C=CC(SC#N)C(F)(F)F + chlorine, ClCl → C=CC(Cl)(SC#N)C(F)(F)F + hydrogen chloride, Cl: -92.5; -88.0
C=CC(SC#N)C(F)F + hydrogen chloride, Cl → N#CSC(CCCl)C(F)F: -67.1; -20.4
C=CC(SC#N)C(F)F + water, O → CC(O)C(SC#N)C(F)F: -59.0; -9.4
C=CC(SC#N)C(F)F + water, O → N#CSC(CCO)C(F)F: -48.8; -1.1
C=CC(SC#N)C(F)F + chlorine, ClCl → C=CC(Cl)(SC#N)C(F)F + hydrogen chloride, Cl: -101.9; -97.8
C=CC(SC#N)C(N)=O + hydrogen chloride, Cl → N#CSC(CCCl)C(N)=O: -65.9; -19.4
C=CC(SC#N)C(N)=O + hydrogen bromide, Br → N#CSC(CCBr)C(N)=O: -75.0; -27.8
C=CC(SC#N)C(N)=O + methane, C → ethylene, C=C + CC(SC#N)C(N)=O: 17.6; 14.9
C=CC(SC#N)C(N)=O + hydrogen, [H][H] → CCC(SC#N)C(N)=O: -131.0; -93.4